**Reaction thermochemistry, computed (gas phase, 298.15 K, machine-learned potential, ±3 kJ/mol)**

reaction: heat of reaction (kJ/mol)
NCC1CC(=O)N(C(N)=O)C1 + ClCl -> NCC1CC(=O)N(C(N)=O)C1Cl + Cl: -130
NCC1CC(=O)N(C(N)=O)C1 + O -> N + NCC1CC(=O)N(C(=O)O)C1: 12
NCC1CC(=O)N(C(N)=O)C1 + ClCl -> NCC1CN(C(N)=O)C(=O)C1Cl + Cl: -112
NCC1CC(=O)N(C(N)=O)C1 + C -> CC1CC(=O)N(C(N)=O)C1 + CN: 20
NCC1CC(=O)N(C=O)C1 + OO -> NCC1CC(=O)N(C(=O)O)C1 + O: -357
NCC1CC(=O)N(C=O)C1 + ClCl -> NCC1CN(C=O)C(=O)C1Cl + Cl: -111
NCC1CC(=O)N(C=O)C1 + C -> CC1CC(=O)N(C=O)C1 + CN: 20
NCC1CC(=O)N(C=O)C1 + ClCl -> NC(Cl)C1CC(=O)N(C=O)C1 + Cl: -148
NCC1CC(=O)N(CN)C1 + ClCl -> NCC1CC(=O)N(CN)C1Cl + Cl: -140
NCC1CC(=O)N(CN)C1 + C -> CC1CC(=O)N(CN)C1 + CN: 22
NCC1CC(=O)N(CN)C1 + ClCl -> NCN1CC(C(N)Cl)CC1=O + Cl: -145
NCC1CC(=O)N(CO)C1 + ClCl -> NCC1CC(=O)N(CO)C1Cl + Cl: -137
NCC1CC(=O)N(CO)C1 + C -> CC1CC(=O)N(CO)C1 + CN: 20
NCC1CC(=O)N(CO)C1 -> NCC1CC(=O)N(C=O)C1 + [H][H]: 36
NCC1CC(=O)N(CO)C1 + ClCl -> NC(Cl)C1CC(=O)N(CO)C1 + Cl: -150
NCC1CC(=O)N(F)C1 + ClCl -> NCC1(Cl)CC(=O)N(F)C1 + Cl: -128
NCC1CC(=O)N(F)C1 + C -> CC1CC(=O)N(F)C1 + CN: 20
NCC1CC(=O)N(F)C1 + ClCl -> NCC1CN(F)C(=O)C1Cl + Cl: -109
NCC1CC(=O)N(O)C1 + ClCl -> NCC1(Cl)CC(=O)N(O)C1 + Cl: -129
NCC1CC(=O)N(O)C1 + C -> CC1CC(=O)N(O)C1 + CN: 20
NCC1CC(=O)N(O)C1 + ClCl -> NCC1CN(O)C(=O)C1Cl + Cl: -111
NCC1CC(=O)N(S)C1 + C -> CC1CC(=O)N(S)C1 + CN: 15
NCC1CC(=O)N(S)C1 + ClCl -> NC(Cl)C1CC(=O)N(S)C1 + Cl: -155
NCC1CC(=O)N(S)C1 + ClCl -> NCC1CC(=O)N(S)C1Cl + Cl: -146
NCC1CC(=O)N(c2ccccc2)C1 + ClCl -> NCC1CC(=O)N(c2ccccc2Cl)C1 + Cl: -110
NCC1CC(=O)N(c2ccccc2)C1 + ClCl -> NCC1CN(c2ccccc2)C(=O)C1Cl + Cl: -113
NCC1CC(=O)N(c2ccccc2)C1 + O[N+](=O)[O-] -> NCC1CC(=O)N(c2cccc([N+](=O)[O-])c2)C1 + O: -129
NCC1CC(=O)N(c2ccccc2)C1 + ClCl -> NC(Cl)C1CC(=O)N(c2ccccc2)C1 + Cl: -149
NCC1CC(=O)N(c2ccccc2)C1 + O[N+](=O)[O-] -> NCC1CC(=O)N(c2ccccc2[N+](=O)[O-])C1 + O: -109
NCC1CC(=O)N(c2ccccc2)C1 + ClCl -> NCC1CC(=O)N(c2cccc(Cl)c2)C1 + Cl: -123
NCC1CC(=O)N(c2ccccc2)C1 + C -> CC1CC(=O)N(c2ccccc2)C1 + CN: 22
NCC1CNC(=O)C1 + C -> CC1CNC(=O)C1 + CN: 21
NCC1CNC(=O)C1 + ClCl -> NCC1CNC(=O)C1Cl + Cl: -113
NCC1CNC(=O)C1 + ClCl -> NC(Cl)C1CNC(=O)C1 + Cl: -146
NCN1CC(C(=O)O)CC1=O + CO -> COC(=O)C1CC(=O)N(CN)C1 + O: -22
NCN1CC(C(=O)O)CC1=O + ClCl -> NCN1CC(Cl)(C(=O)O)CC1=O + Cl: -110
NCN1CC(C(=O)O)CC1=O + CN -> CNC(=O)C1CC(=O)N(CN)C1 + O: -35
NCN1CC(C(=O)O)CC1=O -> NCN1CCCC1=O + O=C=O: -28
NCN1CC(C(=O)O)CC1=O + ClCl -> NCN1C(=O)CC(C(=O)O)C1Cl + Cl: -139
NCN1CC(C(=O)O)CC1=O + C -> CC1CC(=O)N(CN)C1 + O=CO: 32
NCN1CC(C(F)(F)F)CC1=O + C -> CC1CC(=O)N(CN)C1 + FC(F)F: 33
NCN1CC(C(F)(F)F)CC1=O + ClCl -> NCN1C(=O)CC(C(F)(F)F)C1Cl + Cl: -132
NCN1CC(C(F)(F)F)CC1=O + ClCl -> NCN1CC(C(F)(F)F)C(Cl)C1=O + Cl: -103
NCN1CC(C(N)=O)CC1=O + C -> CC1CC(=O)N(CN)C1 + NC=O: 35
NCN1CC(C(N)=O)CC1=O + ClCl -> NCN1C(=O)CC(C(N)=O)C1Cl + Cl: -134
NCN1CC(C(N)=O)CC1=O + O -> N + NCN1CC(C(=O)O)CC1=O: 10
NCN1CC(C(N)=O)CC1=O + ClCl -> NC(=O)C1CC(=O)N(C(N)Cl)C1 + Cl: -136